Heats of reaction (calculated, gas phase, 298.15 K, ±4 kJ/mol)

reaction                                                                                               type                                              heat of reaction (kJ/mol)
CC(=O)C1NCCCC1C(C(=O)C1CC1)[N+](=O)[O-] + hydrogen, [H][H] -> CC(=O)C1NCCCC1C(C(=O)C(C)C)[N+](=O)[O-]  opening of the three-membered ring with hydrogen  -141.4